**(CsI)4 clusters by shape (±0.017 eV), calculated**

shape,neighbours per atom,length × width × height (Å),energy above the lowest (eV)
cube,3.0,3.8 × 3.7 × 3.7,0.00
flat ring,2.0,8.6 × 8.6 × 0.1,1.28
flat sheet,2.5,11.0 × 3.8 × 0.1,0.82

Lowest (Å):
atom,x,y,z
Cs,0.141,0.176,0.136
I,0.096,0.121,3.780
I,0.112,3.820,0.118
Cs,0.151,3.765,3.761
I,3.785,0.119,0.101
Cs,3.740,0.166,3.745
Cs,3.755,3.763,0.149
I,3.795,3.810,3.793

**(GaN)10 clusters by shape (from a machine-learned potential, ±0.4 kcal/mol)**

| shape | neighbours per atom | length × width × height (Å) | energy above the lowest of the shapes tried (kcal/mol) |
| --- | --- | --- | --- |
| block of 2 × 2 × 5 atoms | 3.6 | 7.7 × 2.2 × 2.2 | 91.2 |
| hollow cage | 3.0 | 5.5 × 5.3 × 4.1 | 0.0 |
| stack of 2 rings of 10 atoms | 3.0 | 6.1 × 5.8 × 2.1 | 52.7 |

Lowest (Å):
N 0.802 -1.030 2.916
Ga -0.684 0.233 2.818
Ga 1.580 0.264 1.779
N 0.408 1.710 2.394
Ga -0.254 -2.007 1.708
N -1.791 -0.815 1.693
N 2.115 -0.006 -0.011
N 0.400 -2.941 0.282
Ga 1.570 -1.690 -0.669
Ga -0.256 2.475 0.876
Ga 1.569 1.407 -1.137
N 0.789 3.036 -0.581
Ga -2.012 -0.006 0.005
N -1.798 1.861 -0.140
Ga -0.700 -2.566 -1.202
N -1.804 -1.064 -1.541
N 0.782 -2.025 -2.354
N 0.388 1.213 -2.690
Ga -0.270 -0.487 -2.590
Ga -0.701 2.315 -1.616

**(GaN)24 clusters by shape (machine-learned potential, ±0.017 eV)**

shape                         neighbours per atom  length × width × height (Å)  energy above the lowest of the shapes tried (eV)
stack of 4 rings of 12 atoms  3.5                  7.5 × 7.5 × 6.0              6.29
stack of 6 rings of 8 atoms   3.7                  9.9 × 4.9 × 4.9              2.58
irregular                     3.8                  8.7 × 6.6 × 4.2              0.00
block of 3 × 4 × 4 atoms      4.3                  6.3 × 6.2 × 4.4              4.10
stack of 8 rings of 6 atoms   3.8                  13.6 × 4.2 × 3.6             2.05

Lowest (Å):
Ga (0.11, 0.07, 0.88); N (-1.06, -0.09, 2.32); Ga (-0.02, -0.20, 3.93); N (-0.00, -0.35, 5.88); Ga (-0.77, 0.01, 7.53); N (-0.01, 0.01, 9.25); N (-0.10, 2.00, 0.58); Ga (-1.02, 1.92, 2.32); N (-0.02, 1.88, 3.96); Ga (-0.03, 1.93, 5.88); N (-1.12, 1.96, 7.46); Ga (0.03, 1.99, 9.15); Ga (-0.01, 3.92, 0.69); N (-1.15, 3.95, 2.39); Ga (-0.04, 3.97, 3.96); N (-0.01, 4.02, 5.88); Ga (-1.00, 3.99, 7.53); N (-0.05, 3.90, 9.26); N (-0.05, 5.89, 0.59); Ga (-0.80, 5.89, 2.32); N (-0.01, 6.26, 3.96); Ga (-0.02, 6.10, 5.92); N (-1.04, 6.00, 7.53); Ga (0.15, 5.84, 8.96); N (1.97, 0.02, 0.58); Ga (2.73, 0.02, 2.30); N (1.97, -0.35, 3.95); Ga (1.99, -0.20, 5.90); N (3.03, -0.09, 7.51); Ga (1.85, 0.06, 8.95); Ga (1.94, 1.99, 0.68); N (3.08, 1.96, 2.37); Ga (1.99, 1.94, 3.95); N (1.98, 1.88, 5.87); Ga (2.99, 1.92, 7.50); N (2.06, 2.00, 9.25); N (2.02, 3.91, 0.57); Ga (2.96, 3.99, 2.31); N (1.97, 4.03, 3.95); Ga (2.00, 3.97, 5.87); N (3.11, 3.95, 7.44); Ga (1.98, 3.91, 9.14); Ga (1.81, 5.85, 0.88); N (3.00, 6.00, 2.30); Ga (1.97, 6.10, 3.92); N (1.97, 6.26, 5.87); Ga (2.75, 5.89, 7.52); N (2.01, 5.89, 9.24)

**(NaBr)20 clusters by shape (from a machine-learned potential, ±0.4 kcal/mol)**

| shape | neighbours per atom | length × width × height (Å) | energy above the lowest of the shapes tried (kcal/mol) |
| --- | --- | --- | --- |
| hollow cage | 3.0 | 12.6 × 11.5 × 6.8 | 69.4 |
| stack of 4 rings of 10 atoms | 3.5 | 9.4 × 9.0 × 8.7 | 48.9 |
| block of 2 × 4 × 5 atoms | 4.1 | 11.6 × 8.8 × 3.2 | 0.0 |
| stack of 5 rings of 8 atoms | 3.6 | 11.5 × 7.1 × 7.1 | 35.2 |

Lowest (Å):
atom,x,y,z
Na,0.243,0.248,0.277
Br,-0.117,-0.022,3.017
Na,0.160,0.126,5.831
Br,-0.107,-0.017,8.649
Na,0.269,0.259,11.385
Br,-0.127,2.988,0.022
Na,0.050,2.900,2.946
Br,-0.123,2.951,5.829
Na,0.054,2.906,8.714
Br,-0.100,3.002,11.640
Na,0.111,5.832,0.155
Br,-0.103,5.774,2.993
Na,0.083,5.856,5.827
Br,-0.087,5.783,8.663
Na,0.140,5.846,11.500
Br,-0.095,8.645,0.142
Na,0.103,8.627,2.965
Br,-0.095,8.775,5.826
Na,0.124,8.634,8.683
Br,-0.060,8.660,11.507
Br,2.967,0.089,0.141
Na,2.787,0.113,2.964
Br,3.003,-0.030,5.824
Na,2.798,0.117,8.685
Br,2.994,0.097,11.507
Na,2.768,2.902,0.149
Br,3.002,2.964,2.986
Na,2.830,2.889,5.822
Br,3.008,2.968,8.658
Na,2.795,2.912,11.495
Br,3.005,5.746,0.010
Na,2.850,5.841,2.935
Br,3.035,5.793,5.818
Na,2.868,5.844,8.704
Br,3.036,5.756,11.630
Na,2.630,8.489,0.263
Br,3.008,8.764,2.999
Na,2.748,8.619,5.816
Br,3.029,8.767,8.632
Na,2.664,8.499,11.371

**(TlCl)4 clusters by shape (±0.017 eV)**

| shape | neighbours per atom | length × width × height (Å) | energy above the lowest (eV) |
| --- | --- | --- | --- |
| flat ring | 2.0 | 5.9 × 5.9 × 0.1 | 1.40 |
| cube | 3.0 | 3.1 × 3.1 × 3.0 | 0.00 |

Lowest (Å):
atom,x,y,z
Cl,-1.727,-1.236,-0.157
Tl,-0.996,1.059,-1.754
Tl,0.624,-2.799,-0.761
Cl,1.478,-0.390,-2.102
Cl,0.248,1.955,0.695
Cl,1.691,-1.498,1.588
Tl,-0.763,-0.183,2.351
Tl,2.824,0.754,0.185

**(ZnSe)18 clusters by shape (from a machine-learned potential, ±0.017 eV)**

| shape | neighbours per atom | length × width × height (Å) | energy above the lowest of the shapes tried (eV) |
| --- | --- | --- | --- |
| hollow cage | 3.0 | 10.2 × 7.6 × 6.6 | 0.00 |
| stack of 6 rings of 6 atoms | 3.7 | 12.9 × 5.4 × 4.7 | 4.55 |

Lowest (Å):
36
Zn18Se18
Se      0.334      2.489     -5.084
Zn     -1.672      1.248     -4.541
Zn     -0.253      3.084     -2.818
Se     -2.630      2.738     -2.911
Zn      1.896      0.838     -4.547
Se     -2.322     -0.928     -5.083
Zn     -0.243     -2.047     -4.546
Se      1.965     -1.519     -5.092
Se      1.108      3.580     -0.973
Se      3.672      0.921     -2.925
Zn      2.660      1.782     -0.970
Zn     -2.869      1.424     -0.961
Zn     -0.203      3.196      0.988
Se     -2.534      2.748      1.001
Zn     -2.541     -1.742     -2.819
Se     -3.649     -0.819     -0.969
Se     -1.052     -3.627     -2.921
Zn      2.785     -1.311     -2.830
Se      2.541     -2.737     -0.983
Zn      0.209     -3.180     -0.972
Se      3.648      0.831      0.989
Zn      2.871     -1.412      0.979
Se      1.056      3.641      2.940
Zn      2.545      1.756      2.840
Zn     -2.778      1.324      2.849
Zn      0.247      2.062      4.567
Se     -1.962      1.536      5.112
Zn     -2.658     -1.767      0.989
Se     -3.668     -0.907      2.946
Se     -1.101     -3.560      0.991
Se      2.633     -2.724      2.932
Zn      0.256     -3.068      2.840
Se      2.326      0.945      5.104
Zn      1.678     -1.232      4.561
Zn     -1.892     -0.823      4.570
Se     -0.329     -2.473      5.106